Acidities, computed (isolated molecules, 298.15 K, ±0.6 kcal/mol)

CC(=O)CC(=O)NCc1ccc(C#N)cc1

ion formed: atom, deprotonation enthalpy (kcal/mol)
- CC(=O)[CH-]C(=O)NCc1ccc(C#N)cc1: C, 332.0
- CC(=O)CC(=O)[N-]Cc1ccc(C#N)cc1: N, 340.6
- [CH2-]C(=O)CC(=O)NCc1ccc(C#N)cc1: C, 343.4

C#CCCOS(=O)(=O)O

- C#CCCOS(=O)(=O)[O-]: O, 309.1
- [C-]#CCCOS(=O)(=O)O: C, 352.7